Computed reaction thermochemistry (isolated molecules, 298.15 K, ±3 kJ/mol)

reaction,heat of reaction (kJ/mol)
CC(C)(C)N1CC1c1ccccc1 + ClCl ⇌ CC(C)(C)N1CC1c1ccc(Cl)cc1 + Cl,-124.2
CC(C)(C)N1CC1c1ccccc1 + O[N+](=O)[O-] ⇌ CC(C)(C)N1CC1c1ccc([N+](=O)[O-])cc1 + O,-131.7
CC(C)(C)N1CC1c1ccccc1 + O[N+](=O)[O-] ⇌ CC(C)(C)N1CC1c1cccc([N+](=O)[O-])c1 + O,-131.0
CC(C)(C)N1CC1c1ccccc1 + ClCl ⇌ CC(C)(C)N1CC1c1ccccc1Cl + Cl,-124.3
Oc1ccoc1 + O[N+](=O)[O-] ⇌ O=[N+]([O-])c1cocc1O + O,-127.0
Oc1ccoc1 + ClCl ⇌ Oc1ccoc1Cl + Cl,-114.6
Oc1ccoc1 + O[N+](=O)[O-] ⇌ O=[N+]([O-])c1cc(O)co1 + O,-105.8
Oc1ccoc1 + ClCl ⇌ Oc1coc(Cl)c1 + Cl,-111.3